# Conformers (computed, isolated molecules, atoms numbered as in the SMILES, hydrogens last, ±0.004 eV)

## CC(=O)NCOC(=O)c1cc(C#N)c(B(O)O)nn1

conformer	shape	ΔE (eV)
1	C1-C2-N4-C5 178°; C2-N4-C5-O6 -93°; N4-C5-O6-C7 -68°; C5-O6-C7-O8 1°; O6-C7-C9-C10 -178°; hydrogen bond O16-H···N18 2.20 Å	0.000
2	C1-C2-N4-C5 -178°; C2-N4-C5-O6 91°; N4-C5-O6-C7 68°; C5-O6-C7-O8 -1°; O6-C7-C9-C10 -180°; hydrogen bond O17-H···N18 2.16 Å	0.055
3	C1-C2-N4-C5 178°; C2-N4-C5-O6 -86°; N4-C5-O6-C7 -69°; C5-O6-C7-O8 -1°; O6-C7-C9-C10 -14°; hydrogen bond O16-H···N18 2.16 Å	0.078
4	C1-C2-N4-C5 178°; C2-N4-C5-O6 -94°; N4-C5-O6-C7 -67°; C5-O6-C7-O8 1°; O6-C7-C9-C10 -173°	0.339
5	C1-C2-N4-C5 -14°; C2-N4-C5-O6 -74°; N4-C5-O6-C7 -71°; C5-O6-C7-O8 -1°; O6-C7-C9-C10 -176°	0.409

## CC(=O)NCOC(=O)c1cccc(NC(=O)c2cnncn2)c1

conformer	shape	ΔE (eV)
1	C1-C2-N4-C5 -173°; C2-N4-C5-O6 86°; N4-C5-O6-C7 69°; C5-O6-C7-O8 0°; O6-C7-C9-C10 -176°; hydrogen bond N14-H···N22 2.16 Å	0.000
2	C1-C2-N4-C5 -172°; C2-N4-C5-O6 89°; N4-C5-O6-C7 68°; C5-O6-C7-O8 -1°; O6-C7-C9-C10 1°; hydrogen bond N14-H···N22 2.15 Å	0.033
3	C1-C2-N4-C5 177°; C2-N4-C5-O6 -90°; N4-C5-O6-C7 -68°; C5-O6-C7-O8 1°; O6-C7-C9-C10 2°; hydrogen bond N14-H···N22 2.16 Å	0.035
4	C1-C2-N4-C5 171°; C2-N4-C5-O6 -88°; N4-C5-O6-C7 -68°; C5-O6-C7-O8 1°; O6-C7-C9-C10 -178°; hydrogen bond N14-H···N22 2.16 Å	0.038
5	C1-C2-N4-C5 177°; C2-N4-C5-O6 -86°; N4-C5-O6-C7 -172°; C5-O6-C7-O8 2°; O6-C7-C9-C10 8°; hydrogen bond N14-H···N22 2.16 Å	0.172

## CC(=O)NCOC(=O)c1ccccc1CCB(O)O

conformer	shape	ΔE (eV)
1	C1-C2-N4-C5 -176°; C2-N4-C5-O6 70°; N4-C5-O6-C7 66°; C5-O6-C7-O8 6°; O6-C7-C9-C10 -155°; hydrogen bond O19-H···O3 1.89 Å	0.000
2	C1-C2-N4-C5 168°; C2-N4-C5-O6 -69°; N4-C5-O6-C7 132°; C5-O6-C7-O8 15°; O6-C7-C9-C10 -32°; hydrogen bond O18-H···O3 1.88 Å	0.105
3	C1-C2-N4-C5 172°; C2-N4-C5-O6 -78°; N4-C5-O6-C7 -178°; C5-O6-C7-O8 11°; O6-C7-C9-C10 -140°	0.444
4	C1-C2-N4-C5 176°; C2-N4-C5-O6 -86°; N4-C5-O6-C7 -177°; C5-O6-C7-O8 3°; O6-C7-C9-C10 25°	0.446

## CC(=O)NCOC(C)(C)CC(C)(C)c1[nH]nnc1/C=N/O

conformer	shape	ΔE (eV)
1	C1-C2-N4-C5 -173°; C2-N4-C5-O6 76°; N4-C5-O6-C7 175°; C5-O6-C7-C8 42°; O6-C7-C10-C11 -37°; hydrogen bond N15-H···O3 2.07 Å	0.000
2	C1-C2-N4-C5 180°; C2-N4-C5-O6 -119°; N4-C5-O6-C7 94°; C5-O6-C7-C8 -44°; O6-C7-C10-C11 94°; hydrogen bond N15-H···O6 1.71 Å	0.129
3	C1-C2-N4-C5 -11°; C2-N4-C5-O6 -132°; N4-C5-O6-C7 93°; C5-O6-C7-C8 81°; O6-C7-C10-C11 55°; hydrogen bond N4-H···N20 1.85 Å; hydrogen bond O21-H···O3 1.85 Å	0.275
4	C1-C2-N4-C5 179°; C2-N4-C5-O6 -89°; N4-C5-O6-C7 -70°; C5-O6-C7-C8 -29°; O6-C7-C10-C11 58°	0.310
5	C1-C2-N4-C5 -15°; C2-N4-C5-O6 -68°; N4-C5-O6-C7 -92°; C5-O6-C7-C8 163°; O6-C7-C10-C11 -87°; hydrogen bond N15-H···O6 1.75 Å	0.354